Reaction enthalpies from bond strengths (calculated, isolated molecules, 298.15 K, bond dissociation enthalpies in kJ/mol, ±2 kJ/mol)

C[Si](C)(C)CC(=O)F + ClCl → C[Si](C)(C)CCl + O=C(F)Cl: ΔH -46 kJ/mol
  broken: C-C in C[Si](C)(C)CC(=O)F 410, Cl-Cl in ClCl 242
  formed: C-Cl in C[Si](C)(C)CCl 342, C-Cl in O=C(F)Cl 356

N#CCC(=O)CC#N + Br → N#CCC(=O)Br + CC#N: ΔH -8 kJ/mol
  broken: C-C in N#CCC(=O)CC#N 315, Br-H in Br 365
  formed: C-Br in N#CCC(=O)Br 285, C-H in CC#N 403